**Vibrations of OB(O)/C=C\[C@@H]1C[C@@H]1Br, C5H8BBrO2 (computed, isolated molecules, harmonic)**

Frequencies (harmonic, cm-1): 30, 38, 114, 137, 214, 271, 291, 375, 418, 458, 515, 581, 599, 641, 680, 762, 792, 829, 854, 921, 1010, 1017, 1024, 1044, 1064, 1075, 1133, 1155, 1219, 1279, 1301, 1320, 1361, 1425, 1476, 1488, 1674, 3113, 3145, 3147, 3209, 3217, 3241, 3848, 3899
Zero-point energy: 82.1 kcal/mol
Entropy at 298.15 K (vibrations below 60 cm^-1 counted as 60): 415.6 J/(mol K)
Rotational constants (GHz): 2.835, 0.417, 0.389